Conformers, computed (isolated molecules, atoms numbered as in the SMILES, hydrogens last, machine-learned potential, ±0.1 kcal/mol)

**CO[C@H](O)[C@@H]1C[C@](CN)(N(C)C)C[C@]1(N)OC(=O)c1cnno1**

conformer: shape | energy above the lowest (kcal/mol)
1: C1-O2-C3-O4 -68°; O2-C3-O4-H28 -60°; O2-C3-C5-C6 -60°; C6-C7-C8-N9 53°; C7-C8-N9-H34 85°; hydrogen bond N15-H···O4 2.24 Å | 0.00
2: C1-O2-C3-O4 -63°; O2-C3-O4-H28 -70°; O2-C3-C5-C6 -48°; C6-C7-C8-N9 -68°; C7-C8-N9-H34 78°; hydrogen bond N15-H···O18 2.22 Å | 1.26
3: C1-O2-C3-O4 -68°; O2-C3-O4-H28 101°; O2-C3-C5-C6 -61°; C6-C7-C8-N9 -53°; C7-C8-N9-H34 162° | 1.70
4: C1-O2-C3-O4 -67°; O2-C3-O4-H28 100°; O2-C3-C5-C6 -59°; C6-C7-C8-N9 -175°; C7-C8-N9-H34 -83° | 1.86
5: C1-O2-C3-O4 -70°; O2-C3-O4-H28 -62°; O2-C3-C5-C6 -54°; C6-C7-C8-N9 -177°; C7-C8-N9-H34 -64°; hydrogen bond N15-H···O18 2.28 Å | 3.26

**C=CC/C(O)=C/c1ccncc1**

1: C1-C2-C3-C4 -108°; C2-C3-C4-O5 52°; C3-C4-O5-H18 -15°; C4-C6-C7-C8 -178° | 0.00
2: C1-C2-C3-C4 -117°; C2-C3-C4-O5 -168°; C3-C4-O5-H18 -171°; C4-C6-C7-C8 -142° | 0.88
3: C1-C2-C3-C4 -16°; C2-C3-C4-O5 -60°; C3-C4-O5-H18 16°; C4-C6-C7-C8 -5° | 1.08
4: C1-C2-C3-C4 -123°; C2-C3-C4-O5 -66°; C3-C4-O5-H18 171°; C4-C6-C7-C8 144° | 1.17